Geometry and vibrations of NC[C@@]1(CF)C[C@@H](NN)CC[C@@H]2NCC[C@]2(Cl)[C@@H]1F, C12H23ClF2N4, calculated (isolated molecules, Å, at the energy minimum):

42
NC[C@@]1(CF)C[C@@H](NN)CC[C@@H]2NCC[C@]2(Cl)[C@@H]1F C12H23ClF2N4
N 1.0578 -1.1005 -3.2621
C 0.5518 0.0897 -2.5836
C 0.9341 0.1309 -1.0885
C 2.4643 0.1965 -1.0117
F 2.9193 1.2570 -1.7978
C 0.3392 1.4139 -0.4995
C 0.5490 1.6947 1.0068
N 1.0745 3.0352 1.2608
N 2.4174 3.1231 0.7771
C -0.7320 1.5337 1.8128
C -1.2618 0.1085 1.9476
C -1.8683 -0.5190 0.6810
N -3.0120 -1.3571 1.0554
C -2.4519 -2.6654 1.4412
C -1.0423 -2.7649 0.8180
C -0.9233 -1.5063 -0.0499
Cl -1.7284 -1.9093 -1.6368
C 0.5418 -1.1736 -0.3790
F 1.2444 -1.2282 0.8365
H 1.3722 -0.8750 -4.1934
H 0.3342 -1.8004 -3.3462
H -0.5286 0.2029 -2.6781
H 1.0073 0.9685 -3.0358
H 2.9026 -0.7148 -1.4143
H 2.8160 0.3835 -0.0025
H 0.7941 2.2297 -1.0674
H -0.7258 1.4591 -0.7376
H 1.3008 1.0210 1.4122
H 0.4804 3.7141 0.7910
H 2.8541 3.9074 1.2386
H 2.4601 3.2799 -0.2258
H -0.5302 1.9157 2.8137
H -1.5151 2.1702 1.3845
H -2.0755 0.1249 2.6724
H -0.4807 -0.5298 2.3630
H -2.2233 0.2628 0.0123
H -3.5773 -1.4920 0.2279
H -3.1125 -3.4593 1.1013
H -2.3884 -2.7296 2.5266
H -0.2733 -2.7361 1.5857
H -0.8936 -3.6628 0.2236
H 0.9288 -1.9990 -0.9797

Vibrational wavenumbers, cm⁻¹: 55, 68, 81, 105, 121, 129, 141, 159, 170, 188, 199, 217, 231, 234, 270, 281, 295, 312, 316, 341, 346, 364, 383, 389, 402, 425, 491, 511, 521, 578, 623, 681, 718, 739, 804, 814, 832, 835, 837, 859, 872, 877, 898, 909, 936, 954, 975, 988, 1015, 1029, 1035, 1044, 1065, 1078, 1089, 1105, 1114, 1124, 1139, 1147, 1157, 1174, 1192, 1206, 1227, 1241, 1255, 1262, 1278, 1292, 1306, 1316, 1321, 1329, 1331, 1339, 1341, 1366, 1377, 1386, 1397, 1402, 1409, 1412, 1425, 1431, 1476, 1491, 1492, 1496, 1500, 1501, 1504, 1511, 1523, 1660, 1674, 3004, 3033, 3055, 3055, 3063, 3067, 3068, 3084, 3088, 3089, 3098, 3105, 3111, 3112, 3114, 3143, 3164, 3426, 3447, 3528, 3534, 3586, 3617
Zero-point energy: 230.2 kcal/mol
Entropy at 298.15 K (vibrations below 60 cm^-1 counted as 60): 579.1 J/(mol K)
Rotational constants (GHz): 0.487, 0.307, 0.224